Conformers of O[C@@H](CO[C@H]1C[C@@H](Nc2ccnnc2)C1)[C@H]1CCOC1 (calculated, gas phase, atoms numbered as in the SMILES, hydrogens last, from a machine-learned potential, ±0.4 kJ/mol):

conformer  shape                                                                                                                         relative energy (kJ/mol)
1          H21-O1-C2-C3 -159°; O1-C2-C3-O4 -173°; C2-C3-O4-C5 180°; C3-O4-C5-C6 73°; C6-C7-N8-C9 -176°; hydrogen bond O1-H···O19 2.05 Å  0.0
2          H21-O1-C2-C3 49°; O1-C2-C3-O4 -59°; C2-C3-O4-C5 173°; C3-O4-C5-C6 -178°; C6-C7-N8-C9 -173°                                    1.8
3          H21-O1-C2-C3 47°; O1-C2-C3-O4 -59°; C2-C3-O4-C5 143°; C3-O4-C5-C6 -167°; C6-C7-N8-C9 -179°; hydrogen bond O1-H···O4 2.23 Å    2.7
4          H21-O1-C2-C3 40°; O1-C2-C3-O4 -56°; C2-C3-O4-C5 -86°; C3-O4-C5-C6 -175°; C6-C7-N8-C9 172°; hydrogen bond O1-H···O4 2.23 Å     3.8
5          H21-O1-C2-C3 -50°; O1-C2-C3-O4 58°; C2-C3-O4-C5 -172°; C3-O4-C5-C6 71°; C6-C7-N8-C9 174°; hydrogen bond O1-H···O4 2.22 Å      4.1